Calculated reaction thermochemistry (gas phase, 298.15 K, from a machine-learned potential, ±0.6 kcal/mol):

{"reaction": "C#CC=CCC=O + hydrogen cyanide (C#N) ⇌ C#CC=CCC(O)C#N", "type": "addition of hydrogen cyanide to the carbonyl group", "reaction_enthalpy_kcal_per_mol": -13.6, "gibbs_energy_of_reaction_kcal_per_mol": -2.6}
{"reaction": "C#CCC(C=C)C=O + hydrogen bromide (Br) ⇌ C#CCC(C=O)CCBr", "type": "addition of hydrogen bromide to the C=C bond", "reaction_enthalpy_kcal_per_mol": -17.8, "gibbs_energy_of_reaction_kcal_per_mol": -6.4}
{"reaction": "C#CCC(C=O)C=CC#N + chlorine (ClCl) ⇌ C#CC(Cl)C(C=O)C=CC#N + hydrogen chloride (Cl)", "type": "chlorination of a saturated carbon", "reaction_enthalpy_kcal_per_mol": -25.3, "gibbs_energy_of_reaction_kcal_per_mol": -24.5}
{"reaction": "C#CCC(C=O)C=CCC(=O)O + chlorine (ClCl) ⇌ C#CCC(Cl)(C=O)C=CCC(=O)O + hydrogen chloride (Cl)", "type": "chlorination of a saturated carbon", "reaction_enthalpy_kcal_per_mol": -28.4, "gibbs_energy_of_reaction_kcal_per_mol": -27.4}